Bond strengths, calculated (isolated molecules, 298.15 K, some bonds left out, ±2 kJ/mol)

**C#CN1CCOC(S)C1**

| bond | radicals formed | bond dissociation enthalpy (kJ/mol) |
| --- | --- | --- |
| C-H | [C]#CN1CCOC(S)C1 + hydrogen atom, [H] | 479 |
| C-N | [C]#C + SC1C[N]CCO1 | 477 |
| C-H | C#CN1C[CH]OC(S)C1 + hydrogen atom, [H] | 410 |
| C-H | C#CN1[CH]COC(S)C1 + hydrogen atom, [H] | 396 |
| C-H | C#CN1CCO[C](S)C1 + hydrogen atom, [H] | 393 |
| C-H | C#CN1[CH]C(S)OCC1 + hydrogen atom, [H] | 387 |
| S-H | C#CN1CCOC([S])C1 + hydrogen atom, [H] | 369 |
| C-S | C#CN1C[CH]OCC1 + sulfanyl radical, [SH] | 305 |

**OC1CCCCC1O**

| bond | radicals formed | bond dissociation enthalpy (kJ/mol) |
| --- | --- | --- |
| O-H | [O]C1CCCCC1O + hydrogen atom, [H] | 443 |
| C-H | OC1[CH]CCCC1O + hydrogen atom, [H] | 420 |
| C-H | OC1C[CH]CCC1O + hydrogen atom, [H] | 415 |
| C-O | hydroxyl radical, [OH] + OC1[CH]CCCC1 | 411 |
| C-H | O[C]1CCCCC1O + hydrogen atom, [H] | 394 |

**CC1CC(c2ccccc2)CCC1=O**

| bond | radicals formed | bond dissociation enthalpy (kJ/mol) |
| --- | --- | --- |
| C-H | CC1CC(c2cc[c]cc2)CCC1=O + hydrogen atom, [H] | 473 |
| C-H | CC1CC(c2c[c]ccc2)CCC1=O + hydrogen atom, [H] | 471 |
| C-H | CC1CC(c2[c]cccc2)CCC1=O + hydrogen atom, [H] | 468 |
| C-H | [CH2]C1CC(c2ccccc2)CCC1=O + hydrogen atom, [H] | 427 |
| C-C | CC1C[CH]CCC1=O + phenyl radical, [c]1ccccc1 | 427 |
| C-H | CC1[CH]C(c2ccccc2)CCC1=O + hydrogen atom, [H] | 413 |
| C-H | CC1CC(c2ccccc2)[CH]CC1=O + hydrogen atom, [H] | 413 |
| C-H | CC1CC(c2ccccc2)C[CH]C1=O + hydrogen atom, [H] | 384 |
| C-H | CC1C[C](c2ccccc2)CCC1=O + hydrogen atom, [H] | 371 |
| C-H | C[C]1CC(c2ccccc2)CCC1=O + hydrogen atom, [H] | 367 |
| C-C | methyl radical, [CH3] + O=C1[CH]CC(c2ccccc2)CC1 | 342 |

**C#CCCC(Cl)C1CO1**

| bond | radicals formed | bond dissociation enthalpy (kJ/mol) |
| --- | --- | --- |
| C-H | [C]#CCCC(Cl)C1CO1 + hydrogen atom, [H] | 558 |
| C-C | [C]#C + [CH2]CC(Cl)C1CO1 | 526 |
| C-H | C#CCCC(Cl)C1[CH]O1 + hydrogen atom, [H] | 437 |
| C-H | C#CCCC(Cl)[C]1CO1 + hydrogen atom, [H] | 432 |
| C-H | C#CC[CH]C(Cl)C1CO1 + hydrogen atom, [H] | 421 |
| C-H | C#CCC[C](Cl)C1CO1 + hydrogen atom, [H] | 400 |
| C-C | C#CCC[CH]Cl + [CH]1CO1 | 397 |
| C-H | C#C[CH]CC(Cl)C1CO1 + hydrogen atom, [H] | 377 |
| C-C | C#CC[CH2] + Cl[CH]C1CO1 | 372 |
| C-Cl | C#CCC[CH]C1CO1 + chlorine atom, [Cl] | 349 |
| C-C | C#C[CH2] + [CH2]C(Cl)C1CO1 | 333 |

**N#CCC=CC=CCc1ccccc1**

| bond | radicals formed | bond dissociation enthalpy (kJ/mol) |
| --- | --- | --- |
| C-C | [CH]=CCC#N + [CH]=CCc1ccccc1 | 497 |
| C-H | N#CCC=CC=CCc1cc[c]cc1 + hydrogen atom, [H] | 472 |
| C-H | N#CCC=CC=CCc1[c]cccc1 + hydrogen atom, [H] | 472 |
| C-H | N#CCC=CC=CCc1c[c]ccc1 + hydrogen atom, [H] | 471 |
| C-H | N#CC[C]=CC=CCc1ccccc1 + hydrogen atom, [H] | 465 |
| C-H | N#CCC=CC=[C]Cc1ccccc1 + hydrogen atom, [H] | 456 |
| C-H | N#CCC=[C]C=CCc1ccccc1 + hydrogen atom, [H] | 426 |
| C-H | N#CCC=C[C]=CCc1ccccc1 + hydrogen atom, [H] | 424 |
| C-C | [C]#N + [CH2]C=CC=CCc1ccccc1 | 422 |
| C-C | [CH2]C#N + [CH]=CC=CCc1ccccc1 | 399 |
| C-C | [CH]=CC=CCC#N + benzyl radical, [CH2]c1ccccc1 | 379 |
| C-C | [CH2]C=CC=CCC#N + phenyl radical, [c]1ccccc1 | 349 |
| C-H | N#CCC=CC=C[CH]c1ccccc1 + hydrogen atom, [H] | 326 |
| C-H | N#C[CH]C=CC=CCc1ccccc1 + hydrogen atom, [H] | 320 |

**CC1CCN(O)C(=O)C1**

| bond | radicals formed | bond dissociation enthalpy (kJ/mol) |
| --- | --- | --- |
| C-H | [CH2]C1CCN(O)C(=O)C1 + hydrogen atom, [H] | 427 |
| C-H | CC1[CH]CN(O)C(=O)C1 + hydrogen atom, [H] | 420 |
| C-H | C[C]1CCN(O)C(=O)C1 + hydrogen atom, [H] | 408 |
| C-H | CC1[CH]C(=O)N(O)CC1 + hydrogen atom, [H] | 395 |
| C-H | CC1C[CH]N(O)C(=O)C1 + hydrogen atom, [H] | 383 |
| C-C | methyl radical, [CH3] + O=C1C[CH]CCN1O | 375 |
| O-H | CC1CCN([O])C(=O)C1 + hydrogen atom, [H] | 350 |
| N-O | CC1CC[N]C(=O)C1 + hydroxyl radical, [OH] | 301 |

**CC(N)O[N+](=O)[O-]**

| bond | radicals formed | bond dissociation enthalpy (kJ/mol) |
| --- | --- | --- |
| N-H | CC([NH])O[N+](=O)[O-] + hydrogen atom, [H] | 444 |
| C-H | [CH2]C(N)O[N+](=O)[O-] + hydrogen atom, [H] | 434 |
| C-O | C[CH]N + [O][N+](=O)[O-] | 354 |
| N-O | CC(N)[O] + O=[N+][O-] | 183 |

**COc1ccc(C=O)cn1**

| bond | radicals formed | bond dissociation enthalpy (kJ/mol) |
| --- | --- | --- |
| C-H | COc1[c]cc(C=O)cn1 + hydrogen atom, [H] | 481 |
| C-H | COc1c[c]c(C=O)cn1 + hydrogen atom, [H] | 477 |
| C-H | COc1ccc(C=O)[c]n1 + hydrogen atom, [H] | 452 |
| C-O | methoxy radical, C[O] + O=Cc1cc[c]nc1 | 445 |
| C-C | COc1cc[c]cn1 + formyl radical, [CH]=O | 425 |
| C-H | [CH2]Oc1ccc(C=O)cn1 + hydrogen atom, [H] | 413 |
| C-H | COc1ccc([C]=O)cn1 + hydrogen atom, [H] | 381 |
| C-O | methyl radical, [CH3] + [O]c1ccc(C=O)cn1 | 318 |